Computed acidities (gas phase, 298.15 K, ±0.02 eV)

**C=CCC(=O)C=C(O)OC(F)(F)F**

ion formed: atom, deprotonation enthalpy (eV)
- C=CCC(=O)C=C([O-])OC(F)(F)F: O, 13.854

**COS(=O)(=O)c1cccc(CO)c1**

- COS(=O)(=O)c1cccc(C[O-])c1: O, 15.527